Calculated forces (eV/Å, ±0.009) and positions (Å), a distorted molecule. Atoms in the order of the SMILES, hydrogens last

# C[S@](=O)/C=C/C=C\C=C/C=O

Energy above the relaxed shape: 1.290 eV

21
forces, positions
C -0.926 2.322 2.380 -2.208 -3.683 -0.601
S -0.676 -0.718 3.062 -2.335 -2.100 -1.600
O 1.363 0.182 -1.215 -1.156 -2.064 -2.434
C 2.911 1.593 -2.556 -1.967 -1.079 -0.116
C -1.844 -2.213 -0.281 -0.849 -0.227 -0.204
C 4.748 0.201 -5.131 -0.586 0.704 0.867
C -1.003 -1.150 0.532 0.514 1.525 0.875
C 3.490 -0.041 -4.254 1.535 1.488 -0.073
C -2.641 -0.940 1.165 2.724 2.253 -0.163
C -0.097 1.645 2.110 3.056 3.246 0.811
O -0.661 -0.933 -0.421 4.016 4.016 0.790
H 0.691 0.237 -1.169 -2.962 -3.685 0.251
H -0.362 -1.973 -1.652 -2.429 -4.462 -1.225
H 0.239 0.159 -0.378 -1.235 -3.764 -0.127
H -1.029 -0.010 1.076 -2.702 -0.975 0.619
H -0.916 0.339 1.087 -0.162 -0.386 -1.083
H -3.912 0.180 4.625 -1.183 0.731 1.618
H -0.180 0.694 0.837 0.702 2.122 1.724
H -0.329 1.136 2.078 1.476 0.802 -1.020
H 0.468 -0.499 -0.998 3.408 2.195 -0.961
H 0.665 -0.208 -0.899 2.336 3.350 1.697

Bond to hydrogen, length, relaxed length, force on H away from its neighbour:
C1–H12 1.138 1.089 -1.334
C1–H13 1.022 1.087 2.590
C1–H14 1.085 1.088 0.037
C4–H15 1.045 1.084 1.480
C5–H16 1.127 1.083 -1.454
C6–H17 0.960 1.084 6.057
C7–H18 1.055 1.081 1.034
C8–H19 1.171 1.082 -2.330
C9–H20 1.053 1.083 1.088
C10–H21 1.146 1.101 -1.131